Electron affinities of radicals, computed (isolated molecules, 298.15 K, machine-learned potential, ±0.4 kcal/mol):

radical          anion             electron affinity (kcal/mol)
C=C[CH]C(=O)CBr  C=C[CH-]C(=O)CBr  50.3
C=CCC(=O)[CH]Br  C=CCC(=O)[CH-]Br  50.5
[C]#Cc1cc(O)no1  [C-]#Cc1cc(O)no1  86.6
C#Cc1cc([O])no1  C#Cc1cc([O-])no1  67.9
C=C=CCB([O])O    C=C=CCB([O-])O    73.5
ClC1=C[N]N=C1    Clc1cn[n-]c1      73.3
[C]#CCCC(C)CO    [C-]#CCCC(C)CO    77.5
C#CCCC(C)C[O]    C#CCCC(C)C[O-]    47.8
C=CCSCC[NH]      C=CCSCC[NH-]      23.0
[NH]Cc1cc(F)no1  [NH-]Cc1cc(F)no1  34.3